**Calculated bond strengths of CC(=O)CNS(=O)(=O)CCc1ccccc1 (gas phase, 298.15 K, from a machine-learned potential, ±0.6 kcal/mol)**

| bond | radicals formed | bond dissociation enthalpy (kcal/mol) |
| --- | --- | --- |
| N-S | CC(=O)C[NH] + O=[S](=O)CCc1ccccc1 | 75.4 |
| C-S | CC(=O)CN[S](=O)=O + [CH2]Cc1ccccc1 | 76.5 |
| C-C | acetyl radical, C[C]=O + [CH2]NS(=O)(=O)CCc1ccccc1 | 78.4 |
| C-C | [CH2]S(=O)(=O)NCC(C)=O + benzyl radical, [CH2]c1ccccc1 | 81.4 |
| C-H | CC(=O)[CH]NS(=O)(=O)CCc1ccccc1 + hydrogen atom, [H] | 83.6 |
| C-N | [CH2]C(C)=O + [NH]S(=O)(=O)CCc1ccccc1 | 84.3 |
| C-C | methyl radical, [CH3] + O=[C]CNS(=O)(=O)CCc1ccccc1 | 85.6 |
| C-H | CC(=O)CNS(=O)(=O)C[CH]c1ccccc1 + hydrogen atom, [H] | 86.4 |
| C-H | [CH2]C(=O)CNS(=O)(=O)CCc1ccccc1 + hydrogen atom, [H] | 96.6 |
| C-H | CC(=O)CNS(=O)(=O)[CH]Cc1ccccc1 + hydrogen atom, [H] | 99.2 |
| C-C | [CH2]CS(=O)(=O)NCC(C)=O + phenyl radical, [c]1ccccc1 | 103.2 |
| N-H | CC(=O)C[N]S(=O)(=O)CCc1ccccc1 + hydrogen atom, [H] | 104.5 |
| C-H | CC(=O)CNS(=O)(=O)CCc1[c]cccc1 + hydrogen atom, [H] | 111.8 |
| C-H | CC(=O)CNS(=O)(=O)CCc1c[c]ccc1 + hydrogen atom, [H] | 112.7 |
| C-H | CC(=O)CNS(=O)(=O)CCc1cc[c]cc1 + hydrogen atom, [H] | 112.9 |